**Isomers, computed (gas phase, 298.15 K)**

C10H17NO2 (±0.01 eV)

isomer: enthalpy above the lowest of these (eV)
- C1C[C@@H]2CC[C@H]3COCOC[C@@]23N1: 0.000
- C1C[C@@H]2CC[C@@H]3COCOC[C@]23N1: 0.514
- C1C[C@@H]2CC[C@H]3COCOC[C@]23N1: 1.175
- C1C[C@@H]2CC[C@@H]3COCOC[C@@]23N1: 0.007

C7H12O (±0.008 eV)

- CC(C)C/C=C\C=O: 0.109
- CC(C)C/C=C/C=O: 0.000

C9H10O2S (±0.01 eV)

- O=C(O)C[C@@H]1C[C@@H]1c1cccs1: 0.000
- O=C(O)C[C@@H]1C[C@H]1c1cccs1: 0.018

C9H10O3 (±0.01 eV)

- C#CC/C=C\C(=O)CC(=O)OC: 0.098
- C#CC/C=C/C(=O)CC(=O)OC: 0.000

C19H32O2S (±0.04 eV)

- O[C@@]12CCC[C@@H](CO[C@@H]3CCC[C@@H]4CCCC[C@H]43)[C@H]1CCS2: 0.331
- O[C@@H]([C@@H]1C[C@H]2CC[C@@H](S)C[C@@]23CCCC[C@@H]13)[C@@H]1CCCCO1: 0.853
- COC(=O)[C@@H]1[C@@H](S)[C@@H]2C[C@@H]3CCCC[C@H]3[C@@H]2C[C@H]1C(C)(C)C: 0.000
- O=C(OC1CCCCCCC1)[C@@]12CCCCCC[C@H]1CCS2: 0.649

C5H6O2Si (±0.016 eV)

- O=c1ccoc([SiH3])c1: 0.010
- O=Cc1ccc([SiH3])o1: 0.000
- CC#CC(=O)C(=O)[SiH3]: 1.578

C12H11NO2 (±0.011 eV)

- C(=C\c1ccco1)/OCc1ccncc1: 0.008
- C(=C/c1ccco1)/OCc1ccncc1: 0.000

C15H19F3O4S2 (±0.015 eV)

- C[C@@]1(S(=O)(=O)c2cccc(C(F)(F)F)c2)CCCC[C@H]1S(C)(=O)=O: 0.000
- C[C@@]1(S(=O)(=O)c2cccc(C(F)(F)F)c2)CCCC[C@@H]1S(C)(=O)=O: 0.012